Bonds broken and formed, calculated (isolated molecules, 298.15 K, bond dissociation enthalpies in kJ/mol, from a machine-learned potential, ±2 kJ/mol)

C[Si](C)(C)C(O)COC(F)(F)F + Cl (hydrogen chloride) → C[Si](C)(C)C(O)(Cl)COC(F)(F)F + [H][H] (hydrogen)
Broken: C-H in C[Si](C)(C)C(O)COC(F)(F)F 376.9, Cl-H in Cl (hydrogen chloride) 431.1
Formed: C-Cl in C[Si](C)(C)C(O)(Cl)COC(F)(F)F 327.6, H-H in [H][H] (hydrogen) 435.4
ΔH = 808.0 - 763.0 = 45.0 kJ/mol

C=COCC=CBr + CCl (chloromethane) → C=COCC + ClC=CBr
Broken: C-C in C=COCC=CBr 411.1, C-Cl in CCl (chloromethane) 349.7
Formed: C-C in C=COCC 374.5, C-Cl in ClC=CBr 387.0
ΔH = 760.8 - 761.5 = -0.7 kJ/mol